## Conformers, computed (isolated molecules, atoms numbered as in the SMILES, hydrogens last, from a machine-learned potential, ±0.1 kcal/mol)

### C#Cc1cccc(S(=O)(=O)NCNC(C)=O)c1

conformer	shape	energy above the lowest (kcal/mol)
1	C6-C7-S8-O9 -38°; C7-S8-N11-C12 74°; S8-N11-C12-N13 -70°; N11-C12-N13-C14 -57°; C12-N13-C14-C15 173°	0.00
2	C6-C7-S8-O9 -2°; C7-S8-N11-C12 -65°; S8-N11-C12-N13 76°; N11-C12-N13-C14 58°; C12-N13-C14-C15 -175°	0.15
3	C6-C7-S8-O9 166°; C7-S8-N11-C12 -96°; S8-N11-C12-N13 -73°; N11-C12-N13-C14 -66°; C12-N13-C14-C15 171°	1.28
4	C6-C7-S8-O9 162°; C7-S8-N11-C12 -66°; S8-N11-C12-N13 -155°; N11-C12-N13-C14 -65°; C12-N13-C14-C15 175°	2.94
5	C6-C7-S8-O9 153°; C7-S8-N11-C12 66°; S8-N11-C12-N13 155°; N11-C12-N13-C14 66°; C12-N13-C14-C15 -177°	3.15

### CO[C@]1([N+](=O)[O-])CC[C@H]2CC[C@H](C)CC[C@H]2C1

conformer	shape	energy above the lowest (kcal/mol)
1	C1-O2-C3-N4 -76°; O2-C3-N4-O5 -4°; O2 on C3 axial; N4 on C3 equatorial; C10 on C9 axial; C15 on C16 equatorial	0.00
2	C1-O2-C3-N4 73°; O2-C3-N4-O5 -171°; O2 on C3 axial; N4 on C3 equatorial; C10 on C9 axial; C15 on C16 equatorial	0.01
3	C1-O2-C3-N4 64°; O2-C3-N4-O5 -119°; O2 on C3 equatorial; N4 on C3 axial; C10 on C9 equatorial; C15 on C16 axial	1.55
4	C1-O2-C3-N4 -77°; O2-C3-N4-O5 -99°; O2 on C3 equatorial; N4 on C3 axial; C10 on C9 equatorial; C15 on C16 axial	2.07
5	C1-O2-C3-N4 69°; O2-C3-N4-O5 -157°	2.81

### CO[C@]1([N+](=O)[O-])CC[C@H]2CC[C@@H](C)CC[C@@H]2C1

conformer	shape	energy above the lowest (kcal/mol)
1	C1-O2-C3-N4 65°; O2-C3-N4-O5 -113°; O2 on C3 equatorial; N4 on C3 axial; C10 on C9 equatorial; C15 on C16 equatorial	0.00
2	C1-O2-C3-N4 -66°; O2-C3-N4-O5 104°; O2 on C3 equatorial; N4 on C3 axial; C10 on C9 equatorial; C15 on C16 equatorial	0.09
3	C1-O2-C3-N4 64°; O2-C3-N4-O5 -111°; O2 on C3 equatorial; N4 on C3 axial; C10 on C9 equatorial; C15 on C16 equatorial	2.21
4	C1-O2-C3-N4 -68°; O2-C3-N4-O5 -79°; O2 on C3 equatorial; N4 on C3 axial; C10 on C9 equatorial; C15 on C16 equatorial	2.35
5	C1-O2-C3-N4 -69°; O2-C3-N4-O5 -29°	3.24

### CO[C@]1([N+](=O)[O-])CC[C@@H]2CC[C@H](C)CC[C@H]2C1

conformer	shape	energy above the lowest (kcal/mol)
1	C1-O2-C3-N4 -75°; O2-C3-N4-O5 176°; O2 on C3 axial; N4 on C3 equatorial; C10 on C9 equatorial; C15 on C16 equatorial	0.00
2	C1-O2-C3-N4 74°; O2-C3-N4-O5 6°; O2 on C3 axial; N4 on C3 equatorial; C10 on C9 equatorial; C15 on C16 equatorial	0.10
3	C1-O2-C3-N4 -75°; O2-C3-N4-O5 -4°; O2 on C3 axial; N4 on C3 equatorial; C10 on C9 equatorial; C15 on C16 equatorial	0.45
4	C1-O2-C3-N4 74°; O2-C3-N4-O5 -174°; O2 on C3 axial; N4 on C3 equatorial; C10 on C9 equatorial; C15 on C16 equatorial	0.50

### O=C1C=C(c2ccco2)C(=O)O1

conformer	shape	energy above the lowest (kcal/mol)
1	C3-C4-C5-C6 -180°	0.00
2	C3-C4-C5-C6 0°	4.25

### O=Cc1cccc(C(=O)OCC(=O)O)c1

conformer	shape	energy above the lowest (kcal/mol)
1	O1-C2-C3-C4 -1°; C6-C7-C8-O9 -176°; C7-C8-O10-C11 -175°; C8-O10-C11-C12 74°; O10-C11-C12-O13 4°	0.00
2	O1-C2-C3-C4 -179°; C6-C7-C8-O9 2°; C7-C8-O10-C11 177°; C8-O10-C11-C12 -74°; O10-C11-C12-O13 -4°	0.29
3	O1-C2-C3-C4 179°; C6-C7-C8-O9 173°; C7-C8-O10-C11 177°; C8-O10-C11-C12 -75°; O10-C11-C12-O13 -6°	0.77
4	O1-C2-C3-C4 0°; C6-C7-C8-O9 -177°; C7-C8-O10-C11 -179°; C8-O10-C11-C12 70°; O10-C11-C12-O13 -167°	0.83
5	O1-C2-C3-C4 0°; C6-C7-C8-O9 -3°; C7-C8-O10-C11 179°; C8-O10-C11-C12 -71°; O10-C11-C12-O13 169°	0.84